Effects of one substituent (computed, gas phase, 298.15 K, ±0.6 kcal/mol)

Bond dissociation enthalpy

{"substituent": "isopropyl", "molecule": "CC(C)c1cccc(CCc2ccccc2)c1", "product": "CC(C)c1[c]ccc(CCc2ccccc2)c1 + [H]", "bond_dissociation_enthalpy_kcal_per_mol": 112.4}
{"substituent": "methyl", "molecule": "Cc1cccc(CCc2ccccc2)c1", "product": "Cc1[c]ccc(CCc2ccccc2)c1 + [H]", "bond_dissociation_enthalpy_kcal_per_mol": 112.7}
{"substituent": "dimethylphosphoryl", "molecule": "CP(C)(=O)c1cccc(CCc2ccccc2)c1", "product": "CP(C)(=O)c1[c]ccc(CCc2ccccc2)c1 + [H]", "bond_dissociation_enthalpy_kcal_per_mol": 112.7}
{"substituent": "H", "molecule": "c1ccc(CCc2ccccc2)cc1", "product": "[c]1ccc(CCc2ccccc2)cc1 + [H]", "bond_dissociation_enthalpy_kcal_per_mol": 112.8}
{"substituent": "vinyl", "molecule": "C=Cc1cccc(CCc2ccccc2)c1", "product": "C=Cc1[c]ccc(CCc2ccccc2)c1 + [H]", "bond_dissociation_enthalpy_kcal_per_mol": 112.9}
{"substituent": "hydroxymethyl", "molecule": "OCc1cccc(CCc2ccccc2)c1", "product": "OCc1[c]ccc(CCc2ccccc2)c1 + [H]", "bond_dissociation_enthalpy_kcal_per_mol": 113.2}
{"substituent": "chloromethyl", "molecule": "ClCc1cccc(CCc2ccccc2)c1", "product": "ClCc1[c]ccc(CCc2ccccc2)c1 + [H]", "bond_dissociation_enthalpy_kcal_per_mol": 113.3}
{"substituent": "amino", "molecule": "Nc1cccc(CCc2ccccc2)c1", "product": "Nc1[c]ccc(CCc2ccccc2)c1 + [H]", "bond_dissociation_enthalpy_kcal_per_mol": 113.4}
{"substituent": "methylthio", "molecule": "CSc1cccc(CCc2ccccc2)c1", "product": "CSc1[c]ccc(CCc2ccccc2)c1 + [H]", "bond_dissociation_enthalpy_kcal_per_mol": 113.5}
{"substituent": "phosphono", "molecule": "O=P(O)(O)c1cccc(CCc2ccccc2)c1", "product": "O=P(O)(O)c1[c]ccc(CCc2ccccc2)c1 + [H]", "bond_dissociation_enthalpy_kcal_per_mol": 113.6}
{"substituent": "formyl", "molecule": "O=Cc1cccc(CCc2ccccc2)c1", "product": "O=Cc1[c]ccc(CCc2ccccc2)c1 + [H]", "bond_dissociation_enthalpy_kcal_per_mol": 113.7}
{"substituent": "carboxy", "molecule": "O=C(O)c1cccc(CCc2ccccc2)c1", "product": "O=C(O)c1[c]ccc(CCc2ccccc2)c1 + [H]", "bond_dissociation_enthalpy_kcal_per_mol": 114.0}
{"substituent": "cyano", "molecule": "N#Cc1cccc(CCc2ccccc2)c1", "product": "N#Cc1[c]ccc(CCc2ccccc2)c1 + [H]", "bond_dissociation_enthalpy_kcal_per_mol": 114.7}
{"substituent": "acetoxy", "molecule": "CC(=O)Oc1cccc(CCc2ccccc2)c1", "product": "CC(=O)Oc1[c]ccc(CCc2ccccc2)c1 + [H]", "bond_dissociation_enthalpy_kcal_per_mol": 114.8}
{"substituent": "methylperoxy", "molecule": "COOc1cccc(CCc2ccccc2)c1", "product": "COOc1[c]ccc(CCc2ccccc2)c1 + [H]", "bond_dissociation_enthalpy_kcal_per_mol": 114.9}
{"substituent": "fluoro", "molecule": "Fc1cccc(CCc2ccccc2)c1", "product": "Fc1[c]ccc(CCc2ccccc2)c1 + [H]", "bond_dissociation_enthalpy_kcal_per_mol": 115.3}

Deprotonation enthalpy

{"substituent": "nitro", "molecule": "O=C(OC[N+](=O)[O-])c1cccc(C2CC2)c1", "product": "O=C(O[CH-][N+](=O)[O-])c1cccc(C2CC2)c1", "deprotonation_enthalpy_kcal_per_mol": 350.4}
{"substituent": "formyl", "molecule": "O=CCOC(=O)c1cccc(C2CC2)c1", "product": "O=C[CH-]OC(=O)c1cccc(C2CC2)c1", "deprotonation_enthalpy_kcal_per_mol": 353.8}
{"substituent": "acetyl", "molecule": "CC(=O)COC(=O)c1cccc(C2CC2)c1", "product": "CC(=O)[CH-]OC(=O)c1cccc(C2CC2)c1", "deprotonation_enthalpy_kcal_per_mol": 357.7}
{"substituent": "methylsulfonyl", "molecule": "CS(=O)(=O)COC(=O)c1cccc(C2CC2)c1", "product": "CS(=O)(=O)[CH-]OC(=O)c1cccc(C2CC2)c1", "deprotonation_enthalpy_kcal_per_mol": 360.4}
{"substituent": "carboxy", "molecule": "O=C(O)COC(=O)c1cccc(C2CC2)c1", "product": "O=C(O)[CH-]OC(=O)c1cccc(C2CC2)c1", "deprotonation_enthalpy_kcal_per_mol": 360.5}
{"substituent": "cyano", "molecule": "N#CCOC(=O)c1cccc(C2CC2)c1", "product": "N#C[CH-]OC(=O)c1cccc(C2CC2)c1", "deprotonation_enthalpy_kcal_per_mol": 361.6}
{"substituent": "methoxycarbonyl", "molecule": "COC(=O)COC(=O)c1cccc(C2CC2)c1", "product": "COC(=O)[CH-]OC(=O)c1cccc(C2CC2)c1", "deprotonation_enthalpy_kcal_per_mol": 363.0}
{"substituent": "carbamoyl", "molecule": "NC(=O)COC(=O)c1cccc(C2CC2)c1", "product": "NC(=O)[CH-]OC(=O)c1cccc(C2CC2)c1", "deprotonation_enthalpy_kcal_per_mol": 366.8}

{"substituent": "nitro", "molecule": "CC(CCN)C[N+](=O)[O-]", "product": "CC([CH-][N+](=O)[O-])CCN", "deprotonation_enthalpy_kcal_per_mol": 350.4}
{"substituent": "formyl", "molecule": "CC(CC=O)CCN", "product": "CC([CH-]C=O)CCN", "deprotonation_enthalpy_kcal_per_mol": 355.5}
{"substituent": "acetyl", "molecule": "CC(=O)CC(C)CCN", "product": "CC(=O)[CH-]C(C)CCN", "deprotonation_enthalpy_kcal_per_mol": 358.3}
{"substituent": "carboxy", "molecule": "CC(CCN)CC(=O)O", "product": "CC([CH-]C(=O)O)CCN", "deprotonation_enthalpy_kcal_per_mol": 361.7}
{"substituent": "methylsulfonyl", "molecule": "CC(CCN)CS(C)(=O)=O", "product": "CC([CH-]S(C)(=O)=O)CCN", "deprotonation_enthalpy_kcal_per_mol": 367.4}
{"substituent": "methoxycarbonyl", "molecule": "COC(=O)CC(C)CCN", "product": "COC(=O)[CH-]C(C)CCN", "deprotonation_enthalpy_kcal_per_mol": 370.4}
{"substituent": "carbamoyl", "molecule": "CC(CCN)CC(N)=O", "product": "CC([CH-]C(N)=O)CCN", "deprotonation_enthalpy_kcal_per_mol": 372.3}
{"substituent": "cyano", "molecule": "CC(CC#N)CCN", "product": "CC([CH-]C#N)CCN", "deprotonation_enthalpy_kcal_per_mol": 372.8}